**Bonds broken and formed (calculated, gas phase, 298.15 K, bond dissociation enthalpies in kcal/mol, machine-learned potential, ±0.5 kcal/mol)**

CC#CCC(Br)CCO + Cl (hydrogen chloride) → CC#CCC(Br)CCl + CO (methanol); broken C-C in CC#CCC(Br)CCO 85.3, Cl-H in Cl (hydrogen chloride) 103.0; formed C-Cl in CC#CCC(Br)CCl 82.5, C-H in CO (methanol) 96.0; ΔH 188.3 - 178.5 = 9.8 kcal/mol

CC(=O)C(Br)CCl + ClCl (chlorine) → O=C(CCl)C(Br)CCl + Cl (hydrogen chloride); broken C-H in CC(=O)C(Br)CCl 96.4, Cl-Cl in ClCl (chlorine) 57.8; formed C-Cl in O=C(CCl)C(Br)CCl 75.1, H-Cl in Cl (hydrogen chloride) 103.0; ΔH 154.2 - 178.1 = -23.9 kcal/mol

CC(=O)C(Br)Cc1ccccc1 + ClCl (chlorine) → CC(=O)C(Br)Cc1ccccc1Cl + Cl (hydrogen chloride); broken C-H in CC(=O)C(Br)Cc1ccccc1 112.4, Cl-Cl in ClCl (chlorine) 57.8; formed C-Cl in CC(=O)C(Br)Cc1ccccc1Cl 97.5, H-Cl in Cl (hydrogen chloride) 103.0; ΔH 170.2 - 200.5 = -30.3 kcal/mol